Computed reaction enthalpies from bond strengths (gas phase, 298.15 K, bond dissociation enthalpies in kJ/mol, ±3 kJ/mol)

CC(=O)OC1CCC(=O)C(C(C)=O)C1 + ammonia, N → CC(=O)ON + CC(=O)C1CCCCC1=O; broken O-C in CC(=O)OC1CCC(=O)C(C(C)=O)C1 380, N-H in ammonia, N 449; formed O-N in CC(=O)ON 238, C-H in CC(=O)C1CCCCC1=O 416; ΔH 829 - 654 = 175 kJ/mol

CC(=O)OC1CCC(=O)C(C(N)=O)C1 + water, O → NC(=O)O + CC(=O)OC1CCC(=O)CC1; broken C-C in CC(=O)OC1CCC(=O)C(C(N)=O)C1 335, O-H in water, O 496; formed C-O in NC(=O)O 457, C-H in CC(=O)OC1CCC(=O)CC1 384; ΔH 831 - 841 = -10 kJ/mol